Bond lengths and angles of CC(=O)CO/C=C/S(C)(=O)=O, computed (gas phase, atoms numbered as in the SMILES, hydrogens last)

bond: length (Å)
- C1-C2: 1.500
- C2=O3: 1.209
- C2-C4: 1.526
- C4-O5: 1.420
- O5-C6: 1.340
- C6=C7: 1.339
- C7-S8: 1.744
- S8-C9: 1.765
- S8=O10: 1.432
- S8=O11: 1.435

angle: value (degrees)
- C1-C2-O3: 123.6
- C1-C2-C4: 117.9
- O3-C2-C4: 118.4
- C2-C4-O5: 114.1
- C4-O5-C6: 116.2
- O5-C6-C7: 127.3
- C6-C7-S8: 117.8
- C7-S8-C9: 104.0
- C7-S8-O10: 107.7
- C7-S8-O11: 108.4
- C9-S8-O10: 107.5
- C9-S8-O11: 107.8
- O10-S8-O11: 120.4